Conformers, calculated (isolated molecules, atoms numbered as in the SMILES, hydrogens last, ±0.4 kJ/mol)

CO[C@@H]1CN1c1ccc(C(F)(F)F)cc1

conformer	shape	energy above the lowest (kJ/mol)
1	C1-O2-C3-C4 146°; C4-N5-C6-C7 -51°; C8-C9-C10-F11 148°	0.00
2	C1-O2-C3-C4 -89°; C4-N5-C6-C7 132°; C8-C9-C10-F11 -150°	7.63
3	C1-O2-C3-C4 170°; C4-N5-C6-C7 -149°; C8-C9-C10-F11 -60°	13.16
4	C1-O2-C3-C4 -90°; C4-N5-C6-C7 49°; C8-C9-C10-F11 92°	13.33

CO[C@@H]1CN1c1ccccc1

conformer	shape	energy above the lowest (kJ/mol)
1	C1-O2-C3-C4 145°; C4-N5-C6-C7 -52°	0.00
2	C1-O2-C3-C4 -89°; C4-N5-C6-C7 -51°	8.00
3	C1-O2-C3-C4 168°; C4-N5-C6-C7 -151°	14.49
4	C1-O2-C3-C4 -90°; C4-N5-C6-C7 -137°	15.77

COC[C@@H]1CN1C(N)=O

conformer	shape	energy above the lowest (kJ/mol)
1	C1-O2-C3-C4 -178°; O2-C3-C4-C5 147°; C5-N6-C7-N8 140°; N6-C7-N8-H18 166°	0.00
2	C1-O2-C3-C4 75°; O2-C3-C4-C5 144°; C5-N6-C7-N8 148°; N6-C7-N8-H18 165°	5.81
3	C1-O2-C3-C4 -67°; O2-C3-C4-C5 164°; C5-N6-C7-N8 -176°; N6-C7-N8-H18 16°	6.18
4	C1-O2-C3-C4 71°; O2-C3-C4-C5 -98°; C5-N6-C7-N8 161°; N6-C7-N8-H18 169°	7.68
5	C1-O2-C3-C4 -178°; O2-C3-C4-C5 -89°; C5-N6-C7-N8 -142°; N6-C7-N8-H18 -179°	8.73

COC[C@@H]1CN1C=O

conformer	shape	energy above the lowest (kJ/mol)
1	C1-O2-C3-C4 -178°; O2-C3-C4-C5 155°; C5-N6-C7-O8 -40°	0.00
2	C1-O2-C3-C4 -178°; O2-C3-C4-C5 -86°; C5-N6-C7-O8 115°	1.31
3	C1-O2-C3-C4 -70°; O2-C3-C4-C5 161°; C5-N6-C7-O8 -39°	2.11
4	C1-O2-C3-C4 172°; O2-C3-C4-C5 17°; C5-N6-C7-O8 116°	3.71
5	C1-O2-C3-C4 72°; O2-C3-C4-C5 -97°; C5-N6-C7-O8 -40°	3.89